Conformers (calculated, isolated molecules, atoms numbered as in the SMILES, hydrogens last, from a machine-learned potential, ±0.1 kcal/mol)

**C#C[C@@H]1[C@H](NNC=C)S[C@@](CN)(OC)[C@@H]1C(C)=O**

{"conformer": "1", "shape": "C3-C4-N5-N6 179°; C4-N5-N6-C7 -80°; N5-N6-C7-C8 143°; S9-C10-C11-N12 -176°; C10-C11-N12-H29 -63°; hydrogen bond N5-H···O18 2.02 Å", "relative_energy_kcal_per_mol": 0.00}
{"conformer": "2", "shape": "C3-C4-N5-N6 178°; C4-N5-N6-C7 -153°; N5-N6-C7-C8 -145°; S9-C10-C11-N12 -176°; C10-C11-N12-H29 -62°; hydrogen bond N5-H···O18 2.02 Å", "relative_energy_kcal_per_mol": 0.20}
{"conformer": "3", "shape": "C3-C4-N5-N6 175°; C4-N5-N6-C7 100°; N5-N6-C7-C8 141°; S9-C10-C11-N12 177°; C10-C11-N12-H29 164°", "relative_energy_kcal_per_mol": 4.85}
{"conformer": "4", "shape": "C3-C4-N5-N6 -144°; C4-N5-N6-C7 -55°; N5-N6-C7-C8 -18°; S9-C10-C11-N12 -179°; C10-C11-N12-H29 -41°; hydrogen bond N6-H···O18 2.30 Å", "relative_energy_kcal_per_mol": 4.99}
{"conformer": "5", "shape": "C3-C4-N5-N6 82°; C4-N5-N6-C7 148°; N5-N6-C7-C8 148°; S9-C10-C11-N12 -55°; C10-C11-N12-H29 -75°; hydrogen bond N5-H···O18 2.08 Å", "relative_energy_kcal_per_mol": 5.08}

**C#C[C@@H]1[C@@H]2[C@@H](CC[C@H]1NO)NC[C@]2(COc1ccccc1)C(C)C**

{"conformer": "1", "shape": "C7-C8-N9-O10 71°; C8-N9-O10-H35 -126°; C12-C13-C14-O15 176°; C13-C14-O15-C16 -177°; C14-O15-C16-C17 -1°; C2 on C3 equatorial; C13 on C4 equatorial; N11 on C5 equatorial; N9 on C8 equatorial", "relative_energy_kcal_per_mol": 0.00}
{"conformer": "2", "shape": "C7-C8-N9-O10 -59°; C8-N9-O10-H35 -122°; C12-C13-C14-O15 61°; C13-C14-O15-C16 -176°; C14-O15-C16-C17 -5°; C2 on C3 equatorial; C13 on C4 equatorial; N11 on C5 equatorial; N9 on C8 equatorial", "relative_energy_kcal_per_mol": 2.56}
{"conformer": "3", "shape": "C7-C8-N9-O10 -147°; C8-N9-O10-H35 -99°; C12-C13-C14-O15 -51°; C13-C14-O15-C16 178°; C14-O15-C16-C17 3°; C2 on C3 equatorial; C13 on C4 equatorial; N11 on C5 equatorial; N9 on C8 equatorial", "relative_energy_kcal_per_mol": 2.90}
{"conformer": "4", "shape": "C7-C8-N9-O10 72°; C8-N9-O10-H35 -126°; C12-C13-C14-O15 162°; C13-C14-O15-C16 -177°; C14-O15-C16-C17 176°; C2 on C3 equatorial; C13 on C4 equatorial; N11 on C5 equatorial; N9 on C8 equatorial", "relative_energy_kcal_per_mol": 3.47}
{"conformer": "5", "shape": "C7-C8-N9-O10 -58°; C8-N9-O10-H35 -123°; C12-C13-C14-O15 177°; C13-C14-O15-C16 -178°; C14-O15-C16-C17 0°; C2 on C3 equatorial; C13 on C4 equatorial; N11 on C5 equatorial; N9 on C8 equatorial", "relative_energy_kcal_per_mol": 3.51}

**C#C[C@@H]1[C@H]2[C@@H](CC[C@@H]1NO)NC[C@@]2(COc1ccccc1)C(C)C**

{"conformer": "1", "shape": "C7-C8-N9-O10 52°; C8-N9-O10-H35 125°; C12-C13-C14-O15 66°; C13-C14-O15-C16 180°; C14-O15-C16-C17 2°", "relative_energy_kcal_per_mol": 0.00}
{"conformer": "2", "shape": "C7-C8-N9-O10 54°; C8-N9-O10-H35 124°; C12-C13-C14-O15 -166°; C13-C14-O15-C16 109°; C14-O15-C16-C17 33°", "relative_energy_kcal_per_mol": 0.63}
{"conformer": "3", "shape": "C7-C8-N9-O10 52°; C8-N9-O10-H35 124°; C12-C13-C14-O15 -177°; C13-C14-O15-C16 -179°; C14-O15-C16-C17 -1°", "relative_energy_kcal_per_mol": 2.61}
{"conformer": "4", "shape": "C7-C8-N9-O10 51°; C8-N9-O10-H35 124°; C12-C13-C14-O15 -177°; C13-C14-O15-C16 -176°; C14-O15-C16-C17 -4°", "relative_energy_kcal_per_mol": 2.63}
{"conformer": "5", "shape": "C7-C8-N9-O10 163°; C8-N9-O10-H35 128°; C12-C13-C14-O15 66°; C13-C14-O15-C16 180°; C14-O15-C16-C17 0°", "relative_energy_kcal_per_mol": 3.09}

**C#C[C@@H]1[C@@H](O)CCC[C@@H]1C(F)(F)F**

{"conformer": "1", "shape": "C3-C4-O5-H17 -71°; C8-C9-C10-F11 65°; C2 on C3 axial; O5 on C4 axial; C10 on C9 equatorial", "relative_energy_kcal_per_mol": 0.00}
{"conformer": "2", "shape": "C3-C4-O5-H17 -58°; C8-C9-C10-F11 49°; C2 on C3 equatorial; O5 on C4 equatorial; C10 on C9 axial", "relative_energy_kcal_per_mol": 1.91}
{"conformer": "3", "shape": "C3-C4-O5-H17 -171°; C8-C9-C10-F11 163°; C2 on C3 equatorial; O5 on C4 equatorial; C10 on C9 axial", "relative_energy_kcal_per_mol": 4.84}
{"conformer": "4", "shape": "C3-C4-O5-H17 -179°; C8-C9-C10-F11 -174°", "relative_energy_kcal_per_mol": 6.80}
{"conformer": "5", "shape": "C3-C4-O5-H17 -59°; C8-C9-C10-F11 -62°", "relative_energy_kcal_per_mol": 6.88}

**C#C[C@@H]1[C@H](O)CCC[C@H]1C(F)(F)F**

{"conformer": "1", "shape": "C3-C4-O5-H17 58°; C8-C9-C10-F11 67°; C2 on C3 equatorial; O5 on C4 axial; C10 on C9 equatorial", "relative_energy_kcal_per_mol": 0.00}
{"conformer": "2", "shape": "C3-C4-O5-H17 -60°; C8-C9-C10-F11 63°; C2 on C3 axial; O5 on C4 equatorial; C10 on C9 axial", "relative_energy_kcal_per_mol": 1.20}
{"conformer": "3", "shape": "C3-C4-O5-H17 168°; C8-C9-C10-F11 -50°; C2 on C3 equatorial; O5 on C4 axial; C10 on C9 equatorial", "relative_energy_kcal_per_mol": 3.09}
{"conformer": "4", "shape": "C3-C4-O5-H17 61°; C8-C9-C10-F11 -59°; C2 on C3 axial; O5 on C4 equatorial; C10 on C9 axial", "relative_energy_kcal_per_mol": 3.25}

**C#C[C@H]1[C@H](C(F)(F)F)CCC[C@@H]1O**

{"conformer": "1", "shape": "C3-C4-C5-F6 -175°; C11-C12-O13-H24 -177°; C2 on C3 equatorial; C5 on C4 equatorial; O13 on C12 equatorial", "relative_energy_kcal_per_mol": 0.00}
{"conformer": "2", "shape": "C3-C4-C5-F6 65°; C11-C12-O13-H24 63°; C2 on C3 equatorial; C5 on C4 equatorial; O13 on C12 equatorial", "relative_energy_kcal_per_mol": 3.37}
{"conformer": "3", "shape": "C3-C4-C5-F6 168°; C11-C12-O13-H24 -60°; C2 on C3 axial; C5 on C4 axial; O13 on C12 axial", "relative_energy_kcal_per_mol": 3.46}
{"conformer": "4", "shape": "C3-C4-C5-F6 157°; C11-C12-O13-H24 178°; C2 on C3 axial; C5 on C4 axial; O13 on C12 axial", "relative_energy_kcal_per_mol": 4.28}
{"conformer": "5", "shape": "C3-C4-C5-F6 173°; C11-C12-O13-H24 -178°", "relative_energy_kcal_per_mol": 4.89}